# Reaction enthalpies from bond strengths (computed, gas phase, 298.15 K, bond dissociation enthalpies in kcal/mol, ±0.6 kcal/mol)

NCc1ccccc1-c1ccccc1 + BrBr → Brc1ccccc1-c1ccccc1 + NCBr; broken C-C in NCc1ccccc1-c1ccccc1 93.9, Br-Br in BrBr 46.0; formed C-Br in Brc1ccccc1-c1ccccc1 79.7, C-Br in NCBr 68.1; ΔH 139.9 - 147.8 = -7.9 kcal/mol

C=C(C)COC=CCCO + ClCl → CCl + C=C(Cl)COC=CCCO; broken C-C in C=C(C)COC=CCCO 100.7, Cl-Cl in ClCl 57.8; formed C-Cl in CCl 83.6, C-Cl in C=C(Cl)COC=CCCO 94.7; ΔH 158.5 - 178.3 = -19.8 kcal/mol